Calculated positions (bohr) and forces (hartree/bohr, ±0.00018), distorted molecules. Atoms in the order of the SMILES, hydrogens last

**CO[C@H]1CC[C@H]1C1CCC1**

Energy above the relaxed shape: 0.0125 hartree

atom x y z Fx Fy Fz
C1 4.816 1.449 1.943 0.0294 -0.0124 0.0125
O2 3.676 2.203 -0.243 -0.0828 0.0305 -0.0007
C3 0.997 3.080 0.486 0.0313 -0.0096 -0.0187
C4 -0.510 4.332 -1.635 0.0033 -0.0009 -0.0010
C5 -2.894 3.017 -0.570 0.0018 0.0010 0.0010
C6 -1.149 1.094 0.794 0.0049 -0.0021 -0.0015
C7 -0.769 -1.286 -0.732 0.0001 -0.0004 -0.0003
C8 -3.012 -3.150 -0.933 -0.0001 -0.0002 -0.0003
C9 -1.082 -5.338 -0.837 -0.0001 0.0005 0.0000
C10 0.821 -3.480 0.362 -0.0001 -0.0002 0.0001
H11 5.111 2.994 3.286 -0.0005 0.0013 0.0007
H12 3.853 -0.099 2.915 -0.0020 -0.0005 -0.0003
H13 6.637 0.785 1.267 0.0067 -0.0040 0.0107
H14 1.079 4.305 2.156 0.0074 -0.0028 -0.0024
H15 -0.483 6.383 -1.743 0.0002 -0.0003 0.0001
H16 0.042 3.544 -3.453 -0.0004 0.0002 0.0000
H17 -3.908 4.222 0.754 0.0002 -0.0003 -0.0002
H18 -4.225 2.233 -1.925 0.0001 -0.0003 -0.0001
H19 -1.670 0.602 2.729 0.0008 0.0004 0.0000
H20 -0.076 -0.825 -2.622 -0.0001 0.0000 0.0003
H21 -4.152 -3.091 0.784 -0.0001 -0.0001 0.0002
H22 -4.251 -3.015 -2.569 0.0000 0.0001 0.0000
H23 -1.588 -7.023 0.223 -0.0001 -0.0002 0.0002
H24 -0.491 -5.887 -2.729 0.0000 0.0000 -0.0002
H25 0.681 -3.514 2.420 0.0001 0.0000 -0.0001
H26 2.797 -3.611 -0.189 -0.0001 0.0003 0.0001

**Clc1ccc(CO/C=C/Oc2ccccc2)cc1**

Energy above the relaxed shape: 0.0057 hartree

atom x y z Fx Fy Fz
Cl1 5.142 -5.047 -4.256 0.0000 -0.0002 -0.0001
C2 4.791 -2.340 -2.454 -0.0001 -0.0003 0.0002
C3 4.239 -0.067 -3.635 0.0000 0.0008 0.0003
C4 3.912 2.086 -2.161 0.0003 -0.0005 -0.0002
C5 4.148 1.983 0.455 -0.0002 -0.0001 -0.0003
C6 3.765 4.325 2.035 0.0001 0.0007 0.0000
O7 2.561 3.827 4.378 0.0000 -0.0002 0.0000
C8 0.138 2.978 4.247 0.0000 0.0000 -0.0003
C9 -1.262 2.746 2.167 0.0001 0.0004 0.0000
O10 -3.729 1.944 2.373 0.0001 -0.0003 -0.0002
C11 -4.373 -0.028 0.810 -0.0001 -0.0001 -0.0002
C12 -2.595 -1.570 -0.360 0.0005 -0.0004 -0.0004
C13 -3.422 -3.527 -1.918 0.0000 0.0019 0.0017
C14 -5.983 -3.952 -2.288 0.0222 0.0541 0.0431
C15 -7.741 -2.405 -1.083 0.0015 0.0012 0.0009
C16 -6.947 -0.442 0.460 -0.0008 0.0003 0.0003
C17 4.726 -0.317 1.597 0.0002 -0.0002 0.0006
C18 5.041 -2.487 0.156 0.0002 -0.0005 0.0001
H19 4.039 0.008 -5.664 -0.0001 0.0000 -0.0001
H20 3.436 3.856 -3.069 -0.0001 0.0002 -0.0001
H21 2.688 5.732 0.968 0.0001 -0.0002 0.0001
H22 5.575 5.156 2.550 -0.0001 -0.0001 0.0000
H23 -0.607 2.486 6.081 0.0000 0.0000 0.0002
H24 -0.625 3.155 0.271 0.0000 -0.0001 0.0002
H25 -0.596 -1.276 -0.050 -0.0002 0.0001 0.0000
H26 -2.037 -4.721 -2.828 0.0002 -0.0003 -0.0003
H27 -6.559 -5.350 -3.402 -0.0233 -0.0565 -0.0449
H28 -9.739 -2.721 -1.356 -0.0003 -0.0002 -0.0001
H29 -8.282 0.786 1.399 0.0002 -0.0001 -0.0001
H30 4.885 -0.417 3.632 -0.0001 0.0000 -0.0002
H31 5.467 -4.281 1.035 -0.0001 0.0005 -0.0002

**SC1=C[C@H]2C=CC[C@@H]1C2**

Energy above the relaxed shape: 0.0203 hartree

atom x y z Fx Fy Fz
S1 -0.479 1.998 5.394 -0.0004 0.0002 0.0001
C2 0.330 1.501 2.232 0.0037 0.0001 0.0046
C3 2.574 1.016 1.166 0.0643 -0.0065 0.0346
C4 2.154 0.409 -1.614 0.0029 -0.0014 -0.0006
C5 1.483 -2.367 -1.834 0.0007 0.0004 -0.0004
C6 -0.768 -3.171 -1.021 -0.0010 -0.0005 0.0004
C7 -2.716 -1.417 0.101 0.0009 -0.0001 0.0003
C8 -1.757 1.324 0.271 0.0001 -0.0009 -0.0008
C9 -0.259 1.937 -2.131 0.0000 0.0003 0.0000
H10 1.806 1.535 6.371 0.0000 -0.0001 -0.0003
H11 4.714 0.780 2.333 -0.0715 0.0076 -0.0381
H12 3.736 0.916 -2.825 -0.0001 0.0000 -0.0001
H13 2.852 -3.682 -2.596 0.0000 0.0001 0.0001
H14 -1.252 -5.158 -1.130 0.0002 0.0004 -0.0001
H15 -4.424 -1.469 -1.060 -0.0003 0.0001 -0.0003
H16 -3.263 -2.099 1.972 -0.0001 0.0001 0.0001
H17 -3.317 2.617 0.639 0.0003 0.0001 0.0001
H18 -1.220 1.344 -3.852 0.0002 -0.0001 0.0001
H19 0.161 3.949 -2.225 0.0000 0.0003 0.0001

**CO/C(CBr)=N/CC=O**

Energy above the relaxed shape: 0.2231 hartree

atom x y z Fx Fy Fz
C1 5.065 -0.035 -1.757 -0.2529 -0.0108 -0.0360
O2 3.529 -0.759 0.512 0.0140 -0.0037 0.0091
C3 0.919 -0.288 0.781 0.1274 0.0932 -0.3175
C4 0.224 -0.534 2.977 -0.1615 -0.1327 0.3223
Br5 0.042 2.139 5.460 0.0072 0.0186 -0.0006
N6 -0.134 0.928 -1.121 0.0044 -0.0185 0.0121
C7 -2.787 1.589 -1.009 0.0145 -0.0493 0.0563
C8 -4.454 -1.045 -1.206 0.0956 0.2151 0.0151
O9 -3.703 -2.944 -0.903 0.0907 -0.2295 0.0332
H10 6.628 -0.828 -1.706 0.1545 -0.0551 0.0217
H11 4.539 1.873 -2.157 0.0157 0.0106 -0.0071
H12 3.910 -1.469 -3.349 0.0337 0.0496 0.0305
H13 1.161 -2.201 4.248 -0.0160 0.0410 -0.0403
H14 -2.076 -1.229 3.079 0.0651 0.0186 -0.0071
H15 -3.424 2.619 -2.551 -0.0030 0.0254 -0.0297
H16 -3.167 2.643 0.822 -0.0068 -0.0127 -0.0205
H17 -6.101 -0.593 -1.551 -0.1825 0.0403 -0.0414

**c1ccc([C@H]2CC[C@H]([C@H]3CO3)C2)cc1**

Energy above the relaxed shape: 0.0229 hartree

atom x y z Fx Fy Fz
C1 6.982 1.525 -4.011 -0.0001 -0.0001 -0.0005
C2 7.385 1.224 -1.436 0.0001 0.0001 0.0005
C3 5.340 0.954 0.198 -0.0002 -0.0001 -0.0002
C4 2.867 0.975 -0.707 0.0004 0.0000 0.0003
C5 0.664 0.690 1.067 -0.0003 -0.0004 -0.0001
C6 -1.117 2.983 1.147 0.0007 0.0000 0.0002
C7 -3.550 1.884 2.215 -0.0010 -0.0007 0.0018
C8 -3.826 -0.602 0.753 0.0008 -0.0052 -0.0049
C9 -5.640 -2.401 1.989 -0.0086 -0.0324 0.0080
C10 -5.543 -5.288 1.959 0.1629 0.1180 -0.0203
O11 -4.753 -3.729 4.168 -0.0169 -0.0115 -0.0140
C12 -1.097 -1.579 0.464 -0.0001 -0.0002 0.0001
C13 2.488 1.274 -3.303 0.0006 0.0000 -0.0003
C14 4.521 1.548 -4.942 -0.0006 0.0000 0.0003
H15 8.563 1.735 -5.285 0.0000 0.0000 0.0001
H16 9.287 1.196 -0.693 0.0001 0.0001 0.0000
H17 5.668 0.717 2.204 0.0000 0.0000 -0.0001
H18 1.417 0.425 2.971 0.0000 0.0001 -0.0001
H19 -1.445 3.681 -0.769 0.0000 0.0000 -0.0002
H20 -0.337 4.535 2.255 -0.0004 -0.0004 -0.0002
H21 -5.183 3.119 2.002 -0.0001 0.0000 0.0000
H22 -3.317 1.468 4.225 0.0000 0.0002 -0.0003
H23 -4.591 -0.159 -1.118 0.0003 0.0003 0.0001
H24 -7.547 -1.674 2.217 0.0003 0.0035 0.0022
H25 -3.728 -5.959 0.987 -0.0355 0.0001 0.0136
H26 -6.994 -6.346 2.099 -0.1019 -0.0716 0.0143
H27 -0.755 -2.298 -1.433 0.0000 0.0000 -0.0001
H28 -0.732 -3.111 1.791 -0.0004 0.0000 0.0000
H29 0.584 1.288 -4.053 -0.0002 0.0000 -0.0001
H30 4.187 1.779 -6.944 0.0001 0.0000 0.0001

**C[C@H](C[N+](=O)[O-])OO**

Energy above the relaxed shape: 0.0424 hartree

atom x y z Fx Fy Fz
C1 1.853 1.356 2.298 0.0149 0.0038 0.0635
C2 -0.587 0.223 1.435 0.0121 0.0078 -0.0443
C3 -0.139 -2.102 -0.400 -0.0425 0.0459 0.0238
N4 0.999 -1.184 -2.606 -0.0187 0.0447 -0.1381
O5 -0.457 -0.264 -4.482 0.0214 -0.0282 0.0734
O6 3.239 -1.266 -3.057 0.0101 -0.0079 0.0287
O7 -1.741 2.197 0.057 -0.0074 0.0051 0.0079
O8 -4.295 1.359 -0.638 0.0316 -0.0050 -0.0717
H9 3.024 2.022 0.794 0.0063 -0.0010 -0.0119
H10 2.954 -0.058 3.533 -0.0150 0.0194 -0.0225
H11 1.538 3.059 3.601 -0.0011 -0.0250 -0.0200
H12 -1.852 -0.293 2.866 -0.0129 -0.0142 0.0252
H13 -1.950 -2.836 -0.929 -0.0055 -0.0083 0.0000
H14 1.096 -3.322 0.430 0.0296 -0.0393 0.0223
H15 -3.801 1.152 -2.605 -0.0231 0.0021 0.0634

**O=C1N[C@H](F)[C@H]1c1ccccc1**

Energy above the relaxed shape: 0.3703 hartree

atom x y z Fx Fy Fz
O1 3.545 4.797 0.191 0.0210 0.0334 0.0299
C2 3.505 2.689 -0.534 -0.0576 0.0091 -0.0311
N3 5.168 1.064 -1.466 0.1312 -0.0515 0.0681
C4 3.950 -1.207 -1.947 -0.0597 0.1315 -0.1261
F5 4.425 -1.288 -4.958 -0.0135 -0.0217 0.0614
C6 1.298 1.325 -1.535 -0.0200 -0.0953 -0.0990
C7 -0.846 0.053 -0.192 0.3297 0.4951 0.0984
C8 -1.888 -1.645 -0.677 -0.3263 -0.6088 -0.2334
C9 -4.087 -2.811 0.509 0.0717 0.1000 0.0525
C10 -4.533 -1.477 2.734 -0.1501 -0.1283 0.0103
C11 -3.548 0.677 3.209 0.0460 0.1376 0.0931
C12 -1.560 1.425 1.801 -0.0062 0.1027 0.0857
H13 6.961 0.904 -0.616 -0.0158 0.0148 -0.0210
H14 3.645 -2.994 -1.302 0.0098 -0.0443 0.0249
H15 0.805 1.712 -3.836 0.0162 -0.0046 0.0693
H16 -1.490 -3.300 -2.614 0.0032 0.0605 0.0492
H17 -4.992 -4.427 0.119 -0.0246 -0.0550 -0.0233
H18 -6.292 -2.001 4.061 0.0412 0.0017 -0.0315
H19 -4.002 2.041 5.036 0.0048 -0.0444 -0.0502
H20 -0.756 3.311 2.528 -0.0011 -0.0323 -0.0271

**COC[C@H](Br)CCSC**

Energy above the relaxed shape: 0.0138 hartree

atom x y z Fx Fy Fz
C1 -1.701 6.841 -1.752 0.0007 -0.0210 -0.0563
O2 -1.066 4.430 -0.870 -0.0096 0.0108 0.0255
C3 0.596 3.182 -2.424 0.0252 -0.0304 0.0234
C4 1.239 0.633 -1.049 -0.0212 0.0074 -0.0436
Br5 3.833 -1.036 -3.241 -0.0091 0.0044 0.0085
C6 -1.107 -1.069 -0.775 0.0229 0.0054 0.0045
C7 -0.474 -3.478 0.672 -0.0379 -0.0172 -0.0005
S8 0.501 -2.829 3.860 0.0028 -0.0059 0.0042
C9 1.247 -6.057 4.788 -0.0327 0.0094 0.0012
H10 -0.043 7.961 -2.195 0.0052 0.0060 0.0082
H11 -2.672 6.597 -3.638 0.0045 0.0049 0.0147
H12 -2.988 7.714 -0.532 -0.0125 0.0122 0.0220
H13 -0.289 2.720 -4.173 -0.0038 -0.0012 -0.0214
H14 2.376 4.221 -2.690 -0.0049 0.0010 -0.0035
H15 2.156 0.945 0.679 0.0134 0.0052 0.0230
H16 -2.533 0.012 0.280 0.0020 -0.0020 -0.0069
H17 -1.734 -1.522 -2.690 -0.0053 -0.0003 0.0044
H18 1.003 -4.549 -0.244 0.0037 -0.0023 -0.0050
H19 -2.262 -4.706 0.740 0.0258 0.0150 -0.0006
H20 1.812 -5.966 6.722 0.0125 0.0007 0.0108
H21 -0.482 -7.213 4.813 0.0050 0.0038 -0.0062
H22 2.622 -6.860 3.564 0.0133 -0.0061 -0.0065